Calculated geometry and vibrations (gas phase, Å, at the energy minimum)

**c1nc2c(o1)[C@@H]1CCCCC[C@@H]1CCS2, C12H17NOS**

32
c1nc2c(o1)[C@@H]1CCCCC[C@@H]1CCS2
C -2.6939 -0.2518 -2.0289
N -3.2431 -0.9508 -1.0974
C -2.4812 -0.6486 0.0305
C -1.5063 0.2320 -0.3019
O -1.6242 0.4871 -1.6427
C -0.4606 0.8592 0.5482
C 0.2053 2.1113 -0.0359
C 1.0985 1.9705 -1.2662
C 2.1838 0.8995 -1.1878
C 1.6155 -0.5169 -1.2676
C 1.1533 -1.1276 0.0593
C 0.5476 -0.1763 1.0941
C -0.0167 -0.9692 2.2848
C -1.1405 -1.9710 2.0206
S -2.7775 -1.2999 1.6200
H -2.9781 -0.1845 -3.0636
H -1.0124 1.2092 1.4295
H -0.5757 2.8415 -0.2594
H 0.8014 2.5382 0.7755
H 0.4842 1.7676 -2.1447
H 1.5658 2.9434 -1.4339
H 2.8631 1.0508 -2.0284
H 2.7859 1.0248 -0.2828
H 0.7818 -0.5025 -1.9731
H 2.3607 -1.1880 -1.6975
H 0.4407 -1.9222 -0.1691
H 2.0026 -1.6159 0.5450
H 1.3645 0.4206 1.5125
H -0.3546 -0.2671 3.0506
H 0.8108 -1.5377 2.7211
H -1.3257 -2.5320 2.9375
H -0.8746 -2.6937 1.2519

Vibrational wavenumbers, cm⁻¹: 64, 84, 108, 153, 179, 205, 232, 248, 284, 314, 341, 369, 377, 404, 438, 501, 523, 552, 582, 656, 672, 707, 739, 765, 801, 833, 838, 867, 877, 916, 923, 947, 964, 974, 1014, 1033, 1037, 1077, 1096, 1112, 1128, 1143, 1156, 1171, 1197, 1209, 1226, 1244, 1264, 1273, 1292, 1298, 1319, 1330, 1346, 1351, 1369, 1378, 1387, 1394, 1397, 1402, 1415, 1424, 1467, 1478, 1486, 1490, 1498, 1501, 1513, 1545, 1625, 2990, 3008, 3017, 3022, 3023, 3026, 3035, 3037, 3056, 3065, 3066, 3067, 3071, 3081, 3088, 3116, 3281
Zero-point energy: 7.537 eV
Entropy at 298.15 K (vibrations below 60 cm^-1 counted as 60): 462.9 J/(mol K)
Rotational constants (GHz): 0.825, 0.514, 0.393

**O=C(Cc1ccc([N+](=O)[O-])cc1)NCO, C9H10N2O4**

25
O=C(Cc1ccc([N+](=O)[O-])cc1)NCO
O 2.3115 0.7598 0.2583
C 1.6413 0.1018 1.0394
C 0.2593 0.5443 1.4817
C -0.7205 0.5009 0.3363
C -1.8164 -0.3587 0.3808
C -2.7274 -0.4078 -0.6666
C -2.5171 0.4162 -1.7586
N -3.4747 0.3749 -2.8706
O -4.4206 -0.3937 -2.7755
O -3.2678 1.1111 -3.8235
C -1.4344 1.2796 -1.8376
C -0.5366 1.3182 -0.7816
N 2.0878 -1.0774 1.5385
C 3.4342 -1.4992 1.2114
O 4.4142 -0.6386 1.7208
H -0.1049 -0.0730 2.3020
H 0.3604 1.5672 1.8446
H -1.9657 -0.9943 1.2432
H -3.5832 -1.0635 -0.6468
H -1.3112 1.9026 -2.7090
H 0.3213 1.9731 -0.8239
H 1.6202 -1.4817 2.3290
H 3.5989 -2.4760 1.6546
H 3.5036 -1.5690 0.1268
H 4.3280 0.1831 1.2264

Vibrational wavenumbers, cm⁻¹: 14, 25, 48, 59, 91, 122, 149, 205, 268, 284, 334, 367, 396, 418, 436, 480, 503, 528, 569, 597, 640, 677, 698, 751, 788, 835, 850, 861, 874, 912, 953, 984, 1001, 1037, 1050, 1086, 1096, 1121, 1134, 1164, 1200, 1226, 1264, 1299, 1325, 1343, 1366, 1387, 1412, 1446, 1452, 1481, 1507, 1534, 1542, 1586, 1649, 1656, 1735, 3060, 3074, 3115, 3150, 3185, 3210, 3235, 3236, 3658, 3795
Zero-point energy: 5.240 eV
Entropy at 298.15 K (vibrations below 60 cm^-1 counted as 60): 494.9 J/(mol K)
Rotational constants (GHz): 1.807, 0.227, 0.219